**Calculated reaction thermochemistry (isolated molecules, 298.15 K, machine-learned potential, ±0.7 kcal/mol)**

reaction: type; ΔH (kcal/mol); Gibbs energy of reaction (kcal/mol)
CC(C)c1cncc(F)c1 + O[N+](=O)[O-] = CC(C)c1cc(F)cnc1[N+](=O)[O-] + O: nitration of the aromatic ring with nitric acid; -26.4; -25.1
CC(C)c1cncc(F)c1 + ClCl = CC(C)c1cnc(Cl)c(F)c1 + Cl: chlorination of the aromatic ring; -28.8; -28.2
CC(C)c1cncc(F)c1 + ClCl = CC(C)c1cc(F)cnc1Cl + Cl: chlorination of the aromatic ring; -29.3; -28.7
CC(C)c1cncc(F)c1 + ClCl = CC(CCl)c1cncc(F)c1 + Cl: chlorination of a saturated carbon; -28.0; -27.6
CC(C)c1cncc(F)c1 + C = CCC + Cc1cncc(F)c1: exchange of groups with methane; 4.0; 1.6
CC(C)c1cncc(F)c1 + O[N+](=O)[O-] = CC(C)c1cncc(F)c1[N+](=O)[O-] + O: nitration of the aromatic ring with nitric acid; -20.9; -19.6
CC(C)c1cncc(F)c1 + ClCl = CC(C)(Cl)c1cncc(F)c1 + Cl: chlorination of a saturated carbon; -30.3; -29.1
CC(C)c1cncc(S(C)(=O)=O)c1 + O[N+](=O)[O-] = CC(C)c1cncc(S(C)(=O)=O)c1[N+](=O)[O-] + O: nitration of the aromatic ring with nitric acid; -21.3; -19.5
CC(C)c1cncc(S(C)(=O)=O)c1 + ClCl = CC(C)c1cc(S(C)(=O)=O)cnc1Cl + Cl: chlorination of the aromatic ring; -30.2; -29.3
CC(C)c1cncc(S(C)(=O)=O)c1 + ClCl = CC(CCl)c1cncc(S(C)(=O)=O)c1 + Cl: chlorination of a saturated carbon; -28.2; -27.5
CC(C)c1cncc(S(C)(=O)=O)c1 + ClCl = CC(C)c1cnc(Cl)c(S(C)(=O)=O)c1 + Cl: chlorination of the aromatic ring; -27.8; -27.0
CC(C)c1cncc(S(C)(=O)=O)c1 + C = CC + CCc1cncc(S(C)(=O)=O)c1: exchange of groups with methane; 4.1; 2.8
CC(C)c1cncc(S(C)(=O)=O)c1 + ClCl = CC(C)(Cl)c1cncc(S(C)(=O)=O)c1 + Cl: chlorination of a saturated carbon; -30.2; -29.0
CC(C)c1cncc(S(C)(=O)=O)c1 + O[N+](=O)[O-] = CC(C)c1cnc([N+](=O)[O-])c(S(C)(=O)=O)c1 + O: nitration of the aromatic ring with nitric acid; -23.9; -22.2
CC(C)c1cncc(S)c1 + C = CCC + Cc1cncc(S)c1: exchange of groups with methane; 4.0; 1.5
CC(C)c1cncc(S)c1 + ClCl = CC(CCl)c1cncc(S)c1 + Cl: chlorination of a saturated carbon; -28.2; -27.7
CC(C)c1cncc(S)c1 + O[N+](=O)[O-] = CC(C)c1cc(S)cnc1[N+](=O)[O-] + O: nitration of the aromatic ring with nitric acid; -27.0; -25.6
CC(C)c1cncc(S)c1 + O[N+](=O)[O-] = CC(C)c1cncc(S)c1[N+](=O)[O-] + O: nitration of the aromatic ring with nitric acid; -24.4; -22.6
CC(C)c1cncc(S)c1 + ClCl = CC(C)(Cl)c1cncc(S)c1 + Cl: chlorination of a saturated carbon; -30.5; -29.2
CC(C)c1cncc(S)c1 + ClCl = CC(C)c1cc(S)cnc1Cl + Cl: chlorination of the aromatic ring; -29.8; -29.3
CC(C)c1cncc(S)c1 + ClCl = CC(C)c1cncc(S)c1Cl + Cl: chlorination of the aromatic ring; -28.5; -27.8
CC(C)c1cncc([N+](=O)[O-])c1 + 3 [H][H] = CC(C)c1cncc(N)c1 + 2 O: reduction of the nitro group with hydrogen; -110.5; -107.4
CC(C)c1cncc([N+](=O)[O-])c1 + O[N+](=O)[O-] = CC(C)c1cncc([N+](=O)[O-])c1[N+](=O)[O-] + O: nitration of the aromatic ring with nitric acid; -17.8; -16.1
CC(C)c1cncc([N+](=O)[O-])c1 + ClCl = CC(C)c1cncc([N+](=O)[O-])c1Cl + Cl: chlorination of the aromatic ring; -22.1; -21.3
CC(C)c1cncc([N+](=O)[O-])c1 + ClCl = CC(C)(Cl)c1cncc([N+](=O)[O-])c1 + Cl: chlorination of a saturated carbon; -29.8; -28.5
CC(C)c1cncc([N+](=O)[O-])c1 + ClCl = CC(C)c1cc([N+](=O)[O-])cnc1Cl + Cl: chlorination of the aromatic ring; -29.3; -28.7
CC(C)c1cncc([N+](=O)[O-])c1 + O[N+](=O)[O-] = CC(C)c1cc([N+](=O)[O-])cnc1[N+](=O)[O-] + O: nitration of the aromatic ring with nitric acid; -24.9; -23.7
CC(C)c1cncc([N+](=O)[O-])c1 + ClCl = CC(CCl)c1cncc([N+](=O)[O-])c1 + Cl: chlorination of a saturated carbon; -27.9; -27.1
CC(C)c1cncc([N+](=O)[O-])c1 + C = CCC + Cc1cncc([N+](=O)[O-])c1: exchange of groups with methane; 4.2; 1.7
CCc1cncc(-c2ccccc2)c1 + ClCl = CC(Cl)c1cncc(-c2ccccc2)c1 + Cl: chlorination of a saturated carbon; -30.0; -29.1
CCc1cncc(-c2ccccc2)c1 + ClCl = CCc1cnc(Cl)c(-c2ccccc2)c1 + Cl: chlorination of the aromatic ring; -29.2; -28.6
CCc1cncc(-c2ccccc2)c1 + O[N+](=O)[O-] = CCc1cncc(-c2ccccc2[N+](=O)[O-])c1 + O: nitration of the aromatic ring with nitric acid; -26.3; -24.7
CCc1cncc(-c2ccccc2)c1 + ClCl = ClCCc1cncc(-c2ccccc2)c1 + Cl: chlorination of a saturated carbon; -28.6; -27.6
CCc1cncc(-c2ccccc2)c1 + O[N+](=O)[O-] = CCc1cnc([N+](=O)[O-])c(-c2ccccc2)c1 + O: nitration of the aromatic ring with nitric acid; -26.4; -25.2
CCc1cncc(-c2ccccc2)c1 + ClCl = CCc1cncc(-c2ccccc2)c1Cl + Cl: chlorination of the aromatic ring; -28.4; -27.5
CCc1cncc(-c2ccccc2)c1 + C = CC + Cc1cncc(-c2ccccc2)c1: exchange of groups with methane; 2.7; 1.3
CCc1cncc(Br)c1 + Cl = CCc1cncc(Cl)c1 + Br: exchange of bromine for chlorine; 1.2; 1.2
CCc1cncc(Br)c1 + ClCl = CC(Cl)c1cncc(Br)c1 + Cl: chlorination of a saturated carbon; -29.3; -28.5
CCc1cncc(Br)c1 + ClCl = CCc1cnc(Cl)c(Br)c1 + Cl: chlorination of the aromatic ring; -28.7; -28.1
CCc1cncc(Br)c1 + O[N+](=O)[O-] = CCc1cncc(Br)c1[N+](=O)[O-] + O: nitration of the aromatic ring with nitric acid; -22.7; -21.3
CCc1cncc(Br)c1 + ClCl = CCc1cncc(Br)c1Cl + Cl: chlorination of the aromatic ring; -28.0; -27.1
CCc1cncc(Br)c1 + ClCl = ClCCc1cncc(Br)c1 + Cl: chlorination of a saturated carbon; -28.1; -27.2
CCc1cncc(Br)c1 + O[N+](=O)[O-] = CCc1cc(Br)cnc1[N+](=O)[O-] + O: nitration of the aromatic ring with nitric acid; -26.8; -25.2
CCc1cncc(Br)c1 + C = CC + Cc1cncc(Br)c1: exchange of groups with methane; 2.7; 1.4
CCc1cncc(C#N)c1 + C = CC + Cc1cncc(C#N)c1: exchange of groups with methane; 2.7; 1.4
CCc1cncc(C#N)c1 + ClCl = N#Cc1cncc(CCCl)c1 + Cl: chlorination of a saturated carbon; -27.9; -27.1
CCc1cncc(C#N)c1 + O = CCc1cncc(C(N)=O)c1: addition of water to the C≡N bond; -18.4; -7.0
CCc1cncc(C#N)c1 + ClCl = CC(Cl)c1cncc(C#N)c1 + Cl: chlorination of a saturated carbon; -28.9; -28.0
CCc1cncc(C#N)c1 + ClCl = CCc1cc(C#N)cnc1Cl + Cl: chlorination of the aromatic ring; -30.6; -29.7
CCc1cncc(C#N)c1 + O[N+](=O)[O-] = CCc1cnc([N+](=O)[O-])c(C#N)c1 + O: nitration of the aromatic ring with nitric acid; -22.8; -21.4
CCc1cncc(C#N)c1 + C = C#N + CCc1cncc(C)c1: exchange of groups with methane; 7.8; 6.7
CCc1cncc(C#N)c1 + O[N+](=O)[O-] = CCc1cncc(C#N)c1[N+](=O)[O-] + O: nitration of the aromatic ring with nitric acid; -21.3; -19.7
CCc1cncc(C(=O)O)c1 + C = CCc1cncc(C)c1 + O=CO: exchange of groups with methane; 9.2; 6.5
CCc1cncc(C(=O)O)c1 = CCc1cccnc1 + O=C=O: loss of carbon dioxide; -4.5; -15.2
CCc1cncc(C(=O)O)c1 + ClCl = CCc1cncc(C(=O)O)c1Cl + Cl: chlorination of the aromatic ring; -24.6; -23.6
CCc1cncc(C(=O)O)c1 + ClCl = CC(Cl)c1cncc(C(=O)O)c1 + Cl: chlorination of a saturated carbon; -29.2; -28.3
CCc1cncc(C(=O)O)c1 + O[N+](=O)[O-] = CCc1cc(C(=O)O)cnc1[N+](=O)[O-] + O: nitration of the aromatic ring with nitric acid; -26.7; -25.2
CCc1cncc(C(=O)O)c1 + ClCl = O=C(O)c1cncc(CCCl)c1 + Cl: chlorination of a saturated carbon; -28.1; -27.2
CCc1cncc(C(=O)O)c1 + O[N+](=O)[O-] = CCc1cnc([N+](=O)[O-])c(C(=O)O)c1 + O: nitration of the aromatic ring with nitric acid; -22.8; -21.4
CCc1cncc(C(=O)O)c1 + CN = CCc1cncc(C(=O)NC)c1 + O: condensation of the acid with methylamine; -6.2; -5.5
CCc1cncc(C(C)(C)C)c1 + C = CC + CCc1cncc(C(C)C)c1: exchange of groups with methane; 3.6; 1.9
CCc1cncc(C(C)(C)C)c1 + ClCl = CCc1cnc(Cl)c(C(C)(C)C)c1 + Cl: chlorination of the aromatic ring; -27.8; -27.1
CCc1cncc(C(C)(C)C)c1 + ClCl = CCc1cncc(C(C)(C)C)c1Cl + Cl: chlorination of the aromatic ring; -26.4; -25.3
CCc1cncc(C(C)(C)C)c1 + ClCl = CC(C)(C)c1cncc(CCCl)c1 + Cl: chlorination of a saturated carbon; -28.7; -27.8
CCc1cncc(C(C)(C)C)c1 + ClCl = CC(Cl)c1cncc(C(C)(C)C)c1 + Cl: chlorination of a saturated carbon; -30.1; -29.2
CCc1cncc(C(C)(C)C)c1 + O[N+](=O)[O-] = CCc1cncc(C(C)(C)C)c1[N+](=O)[O-] + O: nitration of the aromatic ring with nitric acid; -23.5; -21.5
CCc1cncc(C(C)(C)C)c1 + O[N+](=O)[O-] = CCc1cnc([N+](=O)[O-])c(C(C)(C)C)c1 + O: nitration of the aromatic ring with nitric acid; -25.1; -23.6
CCc1cncc(C(C)=O)c1 + C#N = CCc1cncc(C(C)(O)C#N)c1: addition of hydrogen cyanide to the carbonyl group; -7.5; 4.0
CCc1cncc(C(C)=O)c1 + O = CCc1cncc(C(C)(O)O)c1: hydration of the carbonyl group; -3.1; 8.8
CCc1cncc(C(C)=O)c1 + C = CC + CC(=O)c1cncc(C)c1: exchange of groups with methane; 2.7; 1.3
CCc1cncc(C(C)=O)c1 + ClCl = CCc1cnc(Cl)c(C(C)=O)c1 + Cl: chlorination of the aromatic ring; -26.9; -26.2
CCc1cncc(C(C)=O)c1 + NO = CCc1cncc(C(C)=NO)c1 + O: oxime formation; -10.1; -8.9
CCc1cncc(C(C)=O)c1 + O[N+](=O)[O-] = CCc1cnc([N+](=O)[O-])c(C(C)=O)c1 + O: nitration of the aromatic ring with nitric acid; -23.9; -22.6
CCc1cncc(C(C)=O)c1 + ClCl = CCc1cncc(C(=O)CCl)c1 + Cl: chlorination of a saturated carbon; -23.8; -23.0
CCc1cncc(C(C)=O)c1 + ClCl = CCc1cc(C(C)=O)cnc1Cl + Cl: chlorination of the aromatic ring; -31.2; -30.4
CCc1cncc(C(N)=O)c1 + ClCl = CC(Cl)c1cncc(C(N)=O)c1 + Cl: chlorination of a saturated carbon; -29.3; -28.4
CCc1cncc(C(N)=O)c1 + ClCl = CCc1cnc(Cl)c(C(N)=O)c1 + Cl: chlorination of the aromatic ring; -28.9; -28.2
CCc1cncc(C(N)=O)c1 + O = CCc1cncc(C(=O)O)c1 + N: hydrolysis of the C(=O)-N bond; 0.3; 0.5
CCc1cncc(C(N)=O)c1 + O[N+](=O)[O-] = CCc1cncc(C(N)=O)c1[N+](=O)[O-] + O: nitration of the aromatic ring with nitric acid; -23.2; -21.6
CCc1cncc(C(N)=O)c1 + ClCl = CCc1cc(C(N)=O)cnc1Cl + Cl: chlorination of the aromatic ring; -31.1; -30.3
CCc1cncc(C(N)=O)c1 + ClCl = NC(=O)c1cncc(CCCl)c1 + Cl: chlorination of a saturated carbon; -28.1; -27.6
CCc1cncc(C(N)=O)c1 + C = CC + Cc1cncc(C(N)=O)c1: exchange of groups with methane; 2.7; 1.4
CCc1cncc(C(N)=O)c1 + O[N+](=O)[O-] = CCc1cnc([N+](=O)[O-])c(C(N)=O)c1 + O: nitration of the aromatic ring with nitric acid; -25.6; -24.2
CCc1cncc(C)c1 + O[N+](=O)[O-] = CCc1cc(C)cnc1[N+](=O)[O-] + O: nitration of the aromatic ring with nitric acid; -28.3; -26.7
CCc1cncc(C)c1 + ClCl = Cc1cncc(C(C)Cl)c1 + Cl: chlorination of a saturated carbon; -29.9; -29.0
CCc1cncc(C)c1 + C = CC + Cc1cncc(C)c1: exchange of groups with methane; 2.7; 1.4
CCc1cncc(C)c1 + ClCl = CCc1cc(C)cnc1Cl + Cl: chlorination of the aromatic ring; -31.4; -30.6
CCc1cncc(C)c1 + ClCl = CCc1cncc(C)c1Cl + Cl: chlorination of the aromatic ring; -30.9; -29.4
CCc1cncc(C)c1 + O[N+](=O)[O-] = CCc1cnc([N+](=O)[O-])c(C)c1 + O: nitration of the aromatic ring with nitric acid; -28.4; -26.5
CCc1cncc(C)c1 + ClCl = Cc1cncc(CCCl)c1 + Cl: chlorination of a saturated carbon; -28.5; -28.1